## Isomers, calculated (isolated molecules, 298.15 K)

### C9H17FO2S (±0.02 eV)

| isomer | enthalpy above the lowest of these (eV) |
| --- | --- |
| COCS[C@@H]1CC[C@@H](F)CCOC1 | 1.427 |
| CS(=O)(=O)C1(F)CCCCCCC1 | 0.531 |
| CS(=O)(=O)[C@@H]1CCCCCC[C@@H]1F | 0.477 |
| C[C@@H]1CCS[C@H](CCO)[C@@H]1[C@@H](O)F | 0.000 |

### C6H10ClN (±0.008 eV)

| isomer | enthalpy above the lowest of these (eV) |
| --- | --- |
| ClC[C@@H]1C[N@]1C1CC1 | 0.124 |
| ClC[C@@H]1C[N@@]1C1CC1 | 0.000 |

### C13H16N6O3S (±0.014 eV)

| isomer | enthalpy above the lowest of these (eV) |
| --- | --- |
| O=S(=O)(Nc1nccnn1)[C@@H]1CNC[C@@H]1[C@@H](O)c1ccccn1 | 0.366 |
| O=S(=O)(Nc1nccnn1)[C@@H]1CNC[C@@H]1[C@H](O)c1ccccn1 | 0.328 |
| O=S(=O)(Nc1nccnn1)[C@@H]1CNC[C@H]1[C@H](O)c1ccccn1 | 0.140 |
| O=S(=O)(Nc1nccnn1)[C@@H]1CNC[C@H]1[C@@H](O)c1ccccn1 | 0.000 |